# Proton affinities, calculated (gas phase, 298.15 K, machine-learned potential, ±0.4 kcal/mol)

## C=CCC(=O)NO

| ion formed | atom | proton affinity (kcal/mol) |
| --- | --- | --- |
| C=CCC(=[OH+])NO | O | 206.8 |

## C=CC(=O)OCCC#N

| ion formed | atom | proton affinity (kcal/mol) |
| --- | --- | --- |
| C=CC(=[OH+])OCCC#N | O | 195.0 |
| C=CC(=O)OCCC#[NH+] | N | 190.2 |
| C=CC(=O)[OH+]CCC#N | O | 175.9 |

## N#CCC=CCN

| ion formed | atom | proton affinity (kcal/mol) |
| --- | --- | --- |
| N#CCC=CC[NH3+] | N | 214.7 |
| [NH+]#CCC=CCN | N | 192.9 |

## CC(=O)C=CC#N

| ion formed | atom | proton affinity (kcal/mol) |
| --- | --- | --- |
| CC(=O)C=CC#[NH+] | N | 192.2 |
| CC(=[OH+])C=CC#N | O | 189.8 |